# Tautomeric equilibria (calculated, isolated molecules, 298.15 K, machine-learned potential, ±0.4 kcal/mol)

tautomer A: tautomer B, ΔH (A to B) (kcal/mol), ΔG (A to B) (kcal/mol)
OC=C1CC2SCOC12: O=CC1CC2SCOC12, -7.5, -7.5
OC=C1CCC(Cl)N1: O=CC1CCC(Cl)N1, -8.8, -8.6
OC=C1CCCCOC1: O=CC1CCCCOC1, -5.6, -5.6
OC=C1CCCCS1: O=CC1CCCCS1, -4.1, -4.4
OC=C1CCCS1: O=CC1CCCS1, -6.3, -6.1
OC=C1CCCSCC1: O=CC1CCCSCC1, -5.8, -6.0